# Reaction energies, computed (isolated molecules, 298.15 K, ±0.5 to 1.1 kcal/mol)

reaction: ΔH (kcal/mol); Gibbs energy of reaction (kcal/mol); log10 K
CCC(=O)Oc1ccccc1 + methyl formate, COC=O ⇌ COC(=O)CC(=O)Oc1ccccc1 + methane, C: -6.3; -3.6; 2.7
COC(=O)CC(=O)O + phenol, Oc1ccccc1 ⇌ COC(=O)CC(=O)Oc1ccccc1 + water, O: 1.9; 3.4; -2.5
phenyl acetate, CC(=O)Oc1ccccc1 + methyl acetate, COC(C)=O ⇌ COC(=O)CC(=O)Oc1ccccc1 + methane, C: 0.6; 4.3; -3.2
COC(=O)C(Cl)C(=O)Oc1ccccc1 + hydrogen chloride, Cl ⇌ COC(=O)CC(=O)Oc1ccccc1 + chlorine, ClCl: 21.5; 21.0; -15.4
COC(=O)CC(=O)Oc1ccc([N+](=O)[O-])cc1 + water, O ⇌ COC(=O)CC(=O)Oc1ccccc1 + nitric acid, O[N+](=O)[O-]: 30.3; 28.7; -21.1
COC(=O)CC(=O)Oc1ccccc1Cl + hydrogen chloride, Cl ⇌ COC(=O)CC(=O)Oc1ccccc1 + chlorine, ClCl: 28.2; 27.5; -20.1
methanol, CO + O=C(O)CC(=O)Oc1ccccc1 ⇌ COC(=O)CC(=O)Oc1ccccc1 + water, O: -5.3; -3.9; 2.8
COC(=O)CC(=O)Oc1ccc(Cl)cc1 + hydrogen chloride, Cl ⇌ COC(=O)CC(=O)Oc1ccccc1 + chlorine, ClCl: 28.9; 28.3; -20.7
C=CCC(=O)O + hydrogen bromide, Br ⇌ O=C(O)CCCBr: -18.7; -7.5; 5.5
COC(=O)CCCBr + water, O ⇌ O=C(O)CCCBr + methanol, CO: 5.0; 3.6; -2.7
bromomethane, CBr + CCCC(=O)O ⇌ O=C(O)CCCBr + methane, C: -5.0; -3.4; 2.5
CNC(=O)CCCBr + water, O ⇌ O=C(O)CCCBr + methylamine, CN: 6.8; 6.1; -4.5
O=C(O)C(Cl)CCBr + hydrogen chloride, Cl ⇌ O=C(O)CCCBr + chlorine, ClCl: 25.2; 24.6; -18.0
O=C(O)CCC(Cl)Br + hydrogen chloride, Cl ⇌ O=C(O)CCCBr + chlorine, ClCl: 26.5; 25.9; -19.0
acetic acid, CC(=O)O + CCCBr ⇌ O=C(O)CCCBr + methane, C: -3.1; -0.3; 0.2
O=C(O)CCCCl + hydrogen bromide, Br ⇌ O=C(O)CCCBr + hydrogen chloride, Cl: -2.2; -2.0; 1.5
C=Cc1ccnc([N+](=O)[O-])c1 ⇌ C#Cc1ccnc([N+](=O)[O-])c1 + hydrogen, [H][H]: 42.7; 34.0; -24.9
C#Cc1ccnc([N+](=O)[O-])c1[N+](=O)[O-] + water, O ⇌ C#Cc1ccnc([N+](=O)[O-])c1 + nitric acid, O[N+](=O)[O-]: 16.3; 14.9; -10.9
acetylene, C#C + Cc1ccnc([N+](=O)[O-])c1 ⇌ C#Cc1ccnc([N+](=O)[O-])c1 + methane, C: -5.3; -4.6; 3.4
C#Cc1ccnc(N)c1 + 2 water, O ⇌ C#Cc1ccnc([N+](=O)[O-])c1 + 3 hydrogen, [H][H]: 118.5; 115.1; -84.4
C#Cc1cc(Cl)nc([N+](=O)[O-])c1 + hydrogen chloride, Cl ⇌ C#Cc1ccnc([N+](=O)[O-])c1 + chlorine, ClCl: 28.9; 28.4; -20.8
C#Cc1cc([N+](=O)[O-])ncc1[N+](=O)[O-] + water, O ⇌ C#Cc1ccnc([N+](=O)[O-])c1 + nitric acid, O[N+](=O)[O-]: 21.1; 19.8; -14.5
C#Cc1cc([N+](=O)[O-])ncc1Cl + hydrogen chloride, Cl ⇌ C#Cc1ccnc([N+](=O)[O-])c1 + chlorine, ClCl: 26.8; 26.3; -19.3
N#Cc1ccc2c(O)c[nH]c2c1[N+](=O)[O-] + water, O ⇌ N#Cc1ccc2c(O)c[nH]c2c1 + nitric acid, O[N+](=O)[O-]: 26.9; 25.0; -18.3
N#Cc1ccc2c(O)c(Cl)[nH]c2c1 + hydrogen chloride, Cl ⇌ N#Cc1ccc2c(O)c[nH]c2c1 + chlorine, ClCl: 27.9; 27.9; -20.5
hydrogen cyanide, C#N + Cc1ccc2c(O)c[nH]c2c1 ⇌ N#Cc1ccc2c(O)c[nH]c2c1 + methane, C: -10.3; -8.5; 6.2
N#Cc1ccc2c(O)c[nH]c2c1Cl + hydrogen chloride, Cl ⇌ N#Cc1ccc2c(O)c[nH]c2c1 + chlorine, ClCl: 28.4; 27.9; -20.4
NC(=O)c1ccc2c(O)c[nH]c2c1 ⇌ N#Cc1ccc2c(O)c[nH]c2c1 + water, O: 17.4; 6.6; -4.9
N#Cc1cc([N+](=O)[O-])c2c(O)c[nH]c2c1 + water, O ⇌ N#Cc1ccc2c(O)c[nH]c2c1 + nitric acid, O[N+](=O)[O-]: 31.2; 29.1; -21.3
CC(=O)NCCC(C)N + acetic acid, CC(=O)O ⇌ CC(=O)NCCC(C)NC(C)=O + water, O: -8.2; -6.7; 4.9
CCC(C)NC(C)=O + N-methylacetamide, CNC(C)=O ⇌ CC(=O)NCCC(C)NC(C)=O + methane, C: -9.9; -5.6; 4.1
CC(=O)NC(C)CC(Cl)NC(C)=O + hydrogen chloride, Cl ⇌ CC(=O)NCCC(C)NC(C)=O + chlorine, ClCl: 29.5; 28.2; -20.6
CC(=O)NC(C)CCNC(=O)CCl + hydrogen chloride, Cl ⇌ CC(=O)NCCC(C)NC(C)=O + chlorine, ClCl: 26.5; 25.2; -18.5
ethane, CC + CC(=O)NCCC(C)NC=O ⇌ CC(=O)NCCC(C)NC(C)=O + methane, C: -11.6; -11.5; 8.4
CC(=O)NC(C)CCN + acetic acid, CC(=O)O ⇌ CC(=O)NCCC(C)NC(C)=O + water, O: -8.7; -7.1; 5.2
Cc1cccc(CCCc2ccccc2)c1 + formamide, NC=O ⇌ NC(=O)c1cccc(CCCc2ccccc2)c1 + methane, C: -9.5; -5.7; 4.2
NC(=O)c1cc(CCCc2ccccc2)ccc1[N+](=O)[O-] + water, O ⇌ NC(=O)c1cccc(CCCc2ccccc2)c1 + nitric acid, O[N+](=O)[O-]: 24.6; 23.1; -16.9
NC(=O)c1cccc(C(Cl)CCc2ccccc2)c1 + hydrogen chloride, Cl ⇌ NC(=O)c1cccc(CCCc2ccccc2)c1 + chlorine, ClCl: 30.1; 29.5; -21.6
NC(=O)c1ccc(Cl)c(CCCc2ccccc2)c1 + hydrogen chloride, Cl ⇌ NC(=O)c1cccc(CCCc2ccccc2)c1 + chlorine, ClCl: 29.1; 28.4; -20.8
NC(=O)c1cccc(CCC(Cl)c2ccccc2)c1 + hydrogen chloride, Cl ⇌ NC(=O)c1cccc(CCCc2ccccc2)c1 + chlorine, ClCl: 29.8; 28.9; -21.2
NC(=O)c1cccc(CCCc2cccc(Cl)c2)c1 + hydrogen chloride, Cl ⇌ NC(=O)c1cccc(CCCc2ccccc2)c1 + chlorine, ClCl: 30.3; 29.5; -21.6
ammonia, N + O=C(O)c1cccc(CCCc2ccccc2)c1 ⇌ NC(=O)c1cccc(CCCc2ccccc2)c1 + water, O: -0.8; -0.6; 0.4
CCCc1cccc(C(N)=O)c1 + toluene, Cc1ccccc1 ⇌ NC(=O)c1cccc(CCCc2ccccc2)c1 + methane, C: -4.8; -0.2; 0.1